**Computed proton affinities of COC(=O)c1c[nH]c2cc(C(C)=O)ccc12 (gas phase, 298.15 K, machine-learned potential, ±0.03 eV)**

ion formed: atom, proton affinity (eV)
COC(=O)c1c[nH]c2cc(C(C)=[OH+])ccc12: O, 9.275
COC(=[OH+])c1c[nH]c2cc(C(C)=O)ccc12: O, 9.066